# Proton affinities (computed, gas phase, 298.15 K, ±2 kJ/mol)

## C=CCC(N)(C#N)c1ccc(C(F)(F)F)cc1

ion formed	atom	proton affinity (kJ/mol)
C=CCC([NH3+])(C#N)c1ccc(C(F)(F)F)cc1	N	862.5
C=CCC(N)(C#[NH+])c1ccc(C(F)(F)F)cc1	N	796.8

## C=CCCC(N)(C#N)c1ccc(Cl)cc1

ion formed	atom	proton affinity (kJ/mol)
C=CCCC([NH3+])(C#N)c1ccc(Cl)cc1	N	889.4
C=CCCC(N)(C#[NH+])c1ccc(Cl)cc1	N	812.2

## CC#CC(C)(N)C#N

ion formed	atom	proton affinity (kJ/mol)
CC#CC(C)([NH3+])C#N	N	864.9
CC#CC(C)(N)C#[NH+]	N	810.5

## CC#CC(N)(C#N)CC(F)(F)F

ion formed	atom	proton affinity (kJ/mol)
CC#CC([NH3+])(C#N)CC(F)(F)F	N	850.7
CC#CC(N)(C#[NH+])CC(F)(F)F	N	798.8

## CC#CC(N)(C#N)COC

ion formed	atom	proton affinity (kJ/mol)
CC#CC([NH3+])(C#N)COC	N	889.4
CC#CC(N)(C#[NH+])COC	N	824.5

## CC#CC(N)(C#N)Cc1ccc(N)cc1

ion formed	atom	proton affinity (kJ/mol)
CC#CC([NH3+])(C#N)Cc1ccc(N)cc1	N	906.8
CC#CC(N)(C#N)Cc1ccc([NH3+])cc1	N	885.0
CC#CC(N)(C#[NH+])Cc1ccc(N)cc1	N	834.0

## CC#CCC(N)(C#N)CF

ion formed	atom	proton affinity (kJ/mol)
CC#CCC([NH3+])(C#N)CF	N	868.3
CC#CCC(N)(C#[NH+])CF	N	807.1

## CC#CCC(N)(C#N)Cc1ccccc1

ion formed	atom	proton affinity (kJ/mol)
CC#CCC([NH3+])(C#N)Cc1ccccc1	N	904.6
CC#CCC(N)(C#[NH+])Cc1ccccc1	N	830.7

## CC#CCC(N)C#N

ion formed	atom	proton affinity (kJ/mol)
CC#CCC([NH3+])C#N	N	865.5
CC#CCC(N)C#[NH+]	N	806.2

## CC(=O)C(C)(N)C#N

ion formed	atom	proton affinity (kJ/mol)
CC(=O)C(C)([NH3+])C#N	N	866.5
CC(=O)C(C)(N)C#[NH+]	N	801.6

## CC(=O)C(N)(C#N)CCc1ccccc1

ion formed	atom	proton affinity (kJ/mol)
CC(=O)C([NH3+])(C#N)CCc1ccccc1	N	912.4
CC(=O)C(N)(C#[NH+])CCc1ccccc1	N	832.8

## CC(=O)C(N)(C#N)Cc1ccco1

ion formed	atom	proton affinity (kJ/mol)
CC(=O)C([NH3+])(C#N)Cc1ccco1	N	894.7
CC(=O)C(N)(C#[NH+])Cc1ccco1	N	800.0
CC(=[OH+])C(N)(C#N)Cc1ccco1	O	793.9